Computed enthalpies of isomers (gas phase, 298.15 K):

C14H10N4 (±0.012 eV):

isomer	enthalpy above the lowest of these (eV)
C(=N\c1cc2nccnc2cn1)/c1ccccc1	0.000
C(=N/c1cc2nccnc2cn1)/c1ccccc1	0.291

C5H6F3NO4S (±0.01 eV):

isomer	enthalpy above the lowest of these (eV)
CS(=O)(=O)CC(=O)/N=C/OC(F)(F)F	0.000
CS(=O)(=O)CC(=O)/N=C\OC(F)(F)F	0.071

C12H16O (±0.02 eV):

isomer	enthalpy above the lowest of these (eV)
O[C@H]1CCCC[C@@H]1c1ccccc1	0.000
O[C@@H]1CC[C@@H](c2ccccc2)CC1	0.057
O[C@H]1CCC[C@@H](c2ccccc2)C1	0.057
O[C@H]1CCC[C@@H]1Cc1ccccc1	0.268
O[C@H]1CC[C@H](Cc2ccccc2)C1	0.288
OC[C@H]1CCC[C@@H]1c1ccccc1	0.369
CO[C@H]1CCC[C@@H]1c1ccccc1	0.738
Cc1ccc([C@H]2O[C@@H]2C(C)C)cc1	1.099
CC(C)[C@H]1O[C@@H]1Cc1ccccc1	1.204
C#C[C@H](C=C)C[C@H](C=C)CC(C)=O	3.324
C=C[C@H](C#CC)C[C@@H](C=C)[C@@H]1CO1	4.381
C#CC[C@H](C=C)C[C@@H](C=C)[C@H]1CO1	4.522